## Electron affinities of radicals, calculated (gas phase, 298.15 K, machine-learned potential, ±0.5 kcal/mol)

radical	anion	electron affinity (kcal/mol)
[O]C(=O)C(CCl)C(=O)O	O=C([O-])C(CCl)C(=O)O	110.3
O=C(O)[C](CCl)C(=O)O	O=C(O)[C-](CCl)C(=O)O	81.6
[O]C(=O)C(Cl)C(=O)O	O=C([O-])C(Cl)C(=O)O	112.2
O=C(O)[C](Cl)C(=O)O	O=C(O)[C-](Cl)C(=O)O	78.9